Geometry (calculated, isolated molecules, Å, at the energy minimum)

20
C5H12O3
H 1.958 0.092 1.403
C -0.820 -0.671 -1.643
H -0.430 0.326 -1.859
H -1.277 2.730 0.629
C 0.841 -1.322 0.212
H 2.245 0.229 -0.345
C 0.305 -1.595 -1.191
O -1.877 -0.594 -0.703
H -1.258 -1.063 -2.560
H 0.044 -1.450 0.945
C 1.490 0.033 0.418
C -0.855 2.311 1.541
H -1.555 -0.085 0.049
H -0.060 -2.623 -1.217
H 1.120 -1.526 -1.919
H -1.630 2.213 2.298
O -0.397 0.991 1.319
H 1.598 -2.072 0.453
H -0.046 2.941 1.906
O 0.606 1.137 0.264

Structure: COOCCCCO